Reaction thermochemistry (calculated, isolated molecules, 298.15 K, from a machine-learned potential, ±3 kJ/mol)

reaction: type; heat of reaction (kJ/mol)
CCc1cnc(OC(C)=O)cn1 + ClCl -> CCc1cnc(OC(=O)CCl)cn1 + Cl: chlorination of a saturated carbon; -94
CCc1cnc(OC(C)=O)cn1 + ClCl -> CC(=O)Oc1cnc(C(C)Cl)cn1 + Cl: chlorination of a saturated carbon; -121
CCc1cnc(OC(C)=O)cn1 + ClCl -> CCc1cnc(OC(C)=O)c(Cl)n1 + Cl: chlorination of the aromatic ring; -125
CCc1cnc(OC(C)=O)cn1 + O[N+](=O)[O-] -> CCc1cnc(OC(C)=O)c([N+](=O)[O-])n1 + O: nitration of the aromatic ring with nitric acid; -102
CCc1cnc(S)cn1 + O[N+](=O)[O-] -> CCc1cnc(S)c([N+](=O)[O-])n1 + O: nitration of the aromatic ring with nitric acid; -102
CCc1cnc(S)cn1 + ClCl -> CC(Cl)c1cnc(S)cn1 + Cl: chlorination of a saturated carbon; -121
CCc1cnc(S)cn1 + O[N+](=O)[O-] -> CCc1ncc(S)nc1[N+](=O)[O-] + O: nitration of the aromatic ring with nitric acid; -106
CCc1cnc(S)cn1 + ClCl -> CCc1ncc(S)nc1Cl + Cl: chlorination of the aromatic ring; -126
CN(C)c1cnc(-c2ccccc2)cn1 + ClCl -> CN(CCl)c1cnc(-c2ccccc2)cn1 + Cl: chlorination of a saturated carbon; -136
CN(C)c1cnc(-c2ccccc2)cn1 + ClCl -> CN(C)c1cnc(-c2ccccc2)c(Cl)n1 + Cl: chlorination of the aromatic ring; -119
CN(C)c1cnc(-c2ccccc2)cn1 + O[N+](=O)[O-] -> CN(C)c1cnc(-c2ccccc2)c([N+](=O)[O-])n1 + O: nitration of the aromatic ring with nitric acid; -106
CN(C)c1cnc(-c2ccccc2)cn1 + ClCl -> CN(C)c1cnc(-c2ccc(Cl)cc2)cn1 + Cl: chlorination of the aromatic ring; -124
CN(C)c1cnc(C(C)(C)C)cn1 + O[N+](=O)[O-] -> CN(C)c1ncc(C(C)(C)C)nc1[N+](=O)[O-] + O: nitration of the aromatic ring with nitric acid; -105
CN(C)c1cnc(C(C)(C)C)cn1 + ClCl -> CN(C)c1ncc(C(C)(C)C)nc1Cl + Cl: chlorination of the aromatic ring; -117
CN(C)c1cnc(C(C)(C)C)cn1 + ClCl -> CN(C)c1cnc(C(C)(C)C)c(Cl)n1 + Cl: chlorination of the aromatic ring; -116
CN(C)c1cnc(C(C)(C)C)cn1 + ClCl -> CN(CCl)c1cnc(C(C)(C)C)cn1 + Cl: chlorination of a saturated carbon; -136
CN(C)c1cnc(CN)cn1 + O[N+](=O)[O-] -> CN(C)c1cnc(CN)c([N+](=O)[O-])n1 + O: nitration of the aromatic ring with nitric acid; -116
CN(C)c1cnc(CN)cn1 + C -> CN + Cc1cnc(N(C)C)cn1: exchange of groups with methane; 19
CN(C)c1cnc(CN)cn1 + ClCl -> CN(C)c1cnc(CN)c(Cl)n1 + Cl: chlorination of the aromatic ring; -129
CN(C)c1cnc(CN)cn1 + ClCl -> CN(C)c1ncc(CN)nc1Cl + Cl: chlorination of the aromatic ring; -115
CN(C)c1cnc(Cc2ccccc2)cn1 + ClCl -> CN(C)c1cnc(Cc2cccc(Cl)c2)cn1 + Cl: chlorination of the aromatic ring; -125
CN(C)c1cnc(Cc2ccccc2)cn1 + C -> Cc1ccccc1 + Cc1cnc(N(C)C)cn1: exchange of groups with methane; 10
CN(C)c1cnc(Cc2ccccc2)cn1 + O[N+](=O)[O-] -> CN(C)c1cnc(Cc2ccc([N+](=O)[O-])cc2)cn1 + O: nitration of the aromatic ring with nitric acid; -131
CN(C)c1cnc(Cc2ccccc2)cn1 + ClCl -> CN(CCl)c1cnc(Cc2ccccc2)cn1 + Cl: chlorination of a saturated carbon; -136
CN(C)c1cnc(Cl)cn1 + ClCl -> CN(CCl)c1cnc(Cl)cn1 + Cl: chlorination of a saturated carbon; -135
CN(C)c1cnc(Cl)cn1 + O[N+](=O)[O-] -> CN(C)c1ncc(Cl)nc1[N+](=O)[O-] + O: nitration of the aromatic ring with nitric acid; -95
CN(C)c1cnc(Cl)cn1 + O[N+](=O)[O-] -> CN(C)c1cnc(Cl)c([N+](=O)[O-])n1 + O: nitration of the aromatic ring with nitric acid; -97
CN(C)c1cnc(Cl)cn1 + ClCl -> CN(C)c1ncc(Cl)nc1Cl + Cl: chlorination of the aromatic ring; -110
CN(C)c1cnc(F)cn1 + ClCl -> CN(CCl)c1cnc(F)cn1 + Cl: chlorination of a saturated carbon; -136
CN(C)c1cnc(F)cn1 + ClCl -> CN(C)c1cnc(F)c(Cl)n1 + Cl: chlorination of the aromatic ring; -120
CN(C)c1cnc(F)cn1 + O[N+](=O)[O-] -> CN(C)c1cnc(F)c([N+](=O)[O-])n1 + O: nitration of the aromatic ring with nitric acid; -96
CN(C)c1cnc(F)cn1 + ClCl -> CN(C)c1ncc(F)nc1Cl + Cl: chlorination of the aromatic ring; -111
CN(C)c1cnc(N(C)C)cn1 + ClCl -> CN(C)c1cnc(N(C)CCl)cn1 + Cl: chlorination of a saturated carbon; -141
CN(C)c1cnc(N(C)C)cn1 + ClCl -> CN(C)c1cnc(N(C)C)c(Cl)n1 + Cl: chlorination of the aromatic ring; -122
CN(C)c1cnc(N(C)C)cn1 + O[N+](=O)[O-] -> CN(C)c1cnc(N(C)C)c([N+](=O)[O-])n1 + O: nitration of the aromatic ring with nitric acid; -105
CN(C)c1cnc(N)cn1 + ClCl -> CN(C)c1cnc(N)c(Cl)n1 + Cl: chlorination of the aromatic ring; -135
CN(C)c1cnc(N)cn1 + O[N+](=O)[O-] -> CN(C)c1ncc(N)nc1[N+](=O)[O-] + O: nitration of the aromatic ring with nitric acid; -99
CN(C)c1cnc(N)cn1 + ClCl -> CN(CCl)c1cnc(N)cn1 + Cl: chlorination of a saturated carbon; -141
CN(C)c1cnc(N)cn1 + O[N+](=O)[O-] -> CN(C)c1cnc(N)c([N+](=O)[O-])n1 + O: nitration of the aromatic ring with nitric acid; -131
CN(C)c1cnc(S(C)(=O)=O)cn1 + ClCl -> CN(C)c1ncc(S(C)(=O)=O)nc1Cl + Cl: chlorination of the aromatic ring; -108
CN(C)c1cnc(S(C)(=O)=O)cn1 + O[N+](=O)[O-] -> CN(C)c1cnc(S(C)(=O)=O)c([N+](=O)[O-])n1 + O: nitration of the aromatic ring with nitric acid; -90
CN(C)c1cnc(S(C)(=O)=O)cn1 + O[N+](=O)[O-] -> CN(C)c1ncc(S(C)(=O)=O)nc1[N+](=O)[O-] + O: nitration of the aromatic ring with nitric acid; -94
CN(C)c1cnc(S(C)(=O)=O)cn1 + ClCl -> CN(C)c1cnc(S(=O)(=O)CCl)cn1 + Cl: chlorination of a saturated carbon; -99
CN(C)c1cnc(S)cn1 + O[N+](=O)[O-] -> CN(C)c1ncc(S)nc1[N+](=O)[O-] + O: nitration of the aromatic ring with nitric acid; -99
CN(C)c1cnc(S)cn1 + ClCl -> CN(C)c1cnc(S)c(Cl)n1 + Cl: chlorination of the aromatic ring; -130
CN(C)c1cnc(S)cn1 + O[N+](=O)[O-] -> CN(C)c1cnc(S)c([N+](=O)[O-])n1 + O: nitration of the aromatic ring with nitric acid; -114
CN(C)c1cnc(S)cn1 + ClCl -> CN(C)c1ncc(S)nc1Cl + Cl: chlorination of the aromatic ring; -114